Calculated positions (bohr), a relaxed molecule. Atoms in the order of the SMILES, hydrogens last

O=C(/C=C/C(F)F)CBr

O1: at (-1.149, 1.937, -3.600)
C2: at (-1.618, 0.284, -2.091)
C3: at (0.008, -0.229, 0.144)
C4: at (2.092, 1.123, 0.560)
C5: at (3.763, 0.638, 2.769)
F6: at (3.944, 2.761, 4.199)
F7: at (6.134, 0.079, 1.959)
C8: at (-3.900, -1.394, -2.439)
Br9: at (-6.159, -0.971, 0.423)
H10: at (-0.548, -1.733, 1.417)
H11: at (2.629, 2.639, -0.705)
H12: at (3.111, -0.899, 3.971)
H13: at (-3.382, -3.380, -2.475)
H14: at (-4.923, -0.855, -4.127)

Angles: O1–C2–C3 123°, O1–C2–C8 121°, C3–C2–C8 117°, C2–C3–C4 121°, C3–C4–C5 122°, C4–C5–F6 110°, C4–C5–F7 110°, F6–C5–F7 107°, C2–C8–Br9 109°

C3=C4 E: C2 and C5 on opposite sides